Calculated positions (Å), relaxed molecules. Atoms in the order of the SMILES, hydrogens last

{"atoms": ["C", "S", "O", "C", "C", "O", "C", "O", "O", "H", "H", "H", "H", "H", "H", "H", "H"],
 "positions": [[-1.879, 1.104, -1.083], [-0.229, 0.703, -1.65], [-0.25, -0.76, -1.985], [0.629, 0.834, -0.068], [0.299, -0.298, 0.916], [0.338, 0.206, 2.221], [1.293, -1.455, 0.798], [1.98, -1.752, 1.744], [1.354, -2.083, -0.36], [-2.17, 0.461, -0.257], [-1.899, 2.152, -0.79], [-2.537, 0.942, -1.932], [1.693, 0.871, -0.3], [0.343, 1.786, 0.38], [-0.695, -0.702, 0.702], [1.009, -0.327, 2.675], [0.723, -1.685, -1.011]]}

SMILES: C[S@](=O)C[C@H](O)C(=O)O

{"atoms": ["N", "C", "C", "C", "C", "C", "C", "C", "N", "O", "O", "C", "C", "H", "H", "H", "H", "H", "H", "H", "H"],
 "positions": [[-1.228, 4.494, 0.57], [-0.888, 3.823, -0.681], [-0.54, 2.4, -0.547], [-0.262, 1.235, -0.379], [0.064, -0.143, -0.187], [1.391, -0.531, 0.033], [1.711, -1.866, 0.22], [0.692, -2.805, 0.187], [1.027, -4.22, 0.383], [2.205, -4.505, 0.548], [0.11, -5.025, 0.37], [-0.632, -2.454, -0.029], [-0.942, -1.117, -0.217], [-2.009, 4.024, 1.007], [-0.455, 4.419, 1.218], [-0.054, 4.351, -1.14], [-1.731, 3.92, -1.363], [2.166, 0.221, 0.055], [2.727, -2.186, 0.389], [-1.39, -3.221, -0.049], [-1.964, -0.816, -0.39]]}

SMILES: NCC#Cc1ccc([N+](=O)[O-])cc1

{"atoms": ["N", "C", "C", "C", "C", "C", "C", "O", "N", "N", "H", "H", "H", "H", "H"],
 "positions": [[0.18, 3.598, 0.969], [0.578, 2.836, 0.197], [1.065, 1.842, -0.757], [0.483, 0.487, -0.483], [-0.346, 0.074, 0.573], [-0.57, -1.269, 0.326], [-1.343, -2.283, 1.036], [-1.413, -3.432, 0.654], [0.105, -1.565, -0.807], [0.75, -0.518, -1.319], [0.805, 2.164, -1.765], [2.152, 1.806, -0.698], [-0.725, 0.666, 1.387], [-1.862, -1.941, 1.943], [0.14, -2.463, -1.258]]}

SMILES: N#CCc1cc(C=O)[nH]n1